Distorted molecules, calculated forces (eV/Å, ±0.009) and positions (Å). Atoms in the order of the SMILES, hydrogens last

# C#CCC/C(=N\C)C(=C)C

Energy above the relaxed shape: 5.14 eV

C1: force (4.94, -6.12, -4.15); at (1.91, -3.49, -1.07)
C2: force (1.31, -2.16, -0.75); at (1.09, -2.83, -0.58)
C3: force (-4.85, 7.97, 1.10); at (0.48, -1.90, 0.07)
C4: force (-4.38, -0.72, 2.55); at (0.66, -0.45, -0.77)
C5: force (2.20, -2.51, -0.31); at (-0.29, 0.69, -0.16)
N6: force (-0.81, 1.31, 2.24); at (-1.42, 0.98, -0.62)
C7: force (9.35, -4.94, 1.75); at (-2.09, 0.36, -1.70)
C8: force (-4.53, 3.51, -0.59); at (0.24, 1.34, 1.07)
C9: force (-0.15, -6.46, -8.80); at (1.30, 1.11, 1.77)
C10: force (-2.79, -9.48, 0.55); at (-0.65, 2.51, 1.65)
H11: force (-1.11, 2.07, 1.19); at (2.48, -4.33, -1.60)
H12: force (0.65, 0.11, 0.84); at (0.66, -1.76, 1.10)
H13: force (-1.04, -0.17, 0.19); at (-0.58, -2.03, -0.01)
H14: force (3.47, 0.84, 0.09); at (1.60, -0.12, -0.64)
H15: force (0.07, -0.59, -0.79); at (0.38, -0.54, -1.79)
H16: force (1.17, 0.77, -3.12); at (-1.54, 0.64, -2.50)
H17: force (0.63, 0.43, 0.42); at (-2.10, -0.76, -1.72)
H18: force (-10.56, 3.23, -0.72); at (-2.96, 0.54, -1.79)
H19: force (0.62, -0.74, 0.35); at (2.01, 0.45, 1.30)
H20: force (2.81, 5.44, 8.89); at (1.56, 1.56, 2.50)
H21: force (-1.25, 5.10, -4.62); at (-0.94, 3.12, 0.99)
H22: force (2.86, 1.27, 0.11); at (-1.77, 1.97, 1.83)
H23: force (1.42, 1.86, 3.58); at (-0.23, 2.76, 2.51)

# C#C/C=C/CO[C@@H]([SiH3])C=C

Energy above the relaxed shape: 9.44 eV

C1: force (-4.15, 0.49, 0.86); at (-4.79, 0.49, 1.10)
C2: force (-1.99, 0.21, -1.90); at (-3.59, 0.27, 1.05)
C3: force (1.46, 1.28, 10.61); at (-2.30, -0.01, 0.51)
C4: force (-0.78, -0.65, -3.54); at (-1.34, 0.03, 1.60)
C5: force (-7.02, -10.83, -6.00); at (0.14, -0.20, 1.44)
O6: force (-0.58, 0.43, 4.52); at (0.31, -0.56, -0.09)
C7: force (-3.65, 6.55, -4.05); at (1.67, -0.70, -0.37)
Si8: force (5.20, -5.94, -1.63); at (1.58, -1.53, -1.86)
C9: force (5.86, -16.01, 1.16); at (2.20, 1.06, -0.81)
C10: force (-3.42, 15.65, -0.57); at (1.38, 1.85, -0.76)
H11: force (5.31, -0.70, -0.50); at (-6.13, 0.67, 1.26)
H12: force (1.11, -0.86, -5.04); at (-2.05, -0.10, -0.42)
H13: force (-0.87, -0.15, 0.15); at (-1.56, 0.36, 2.60)
H14: force (0.06, -0.72, 0.19); at (0.55, -0.99, 2.03)
H15: force (6.34, 11.26, 2.29); at (0.52, 0.57, 1.64)
H16: force (3.60, -1.93, 4.67); at (2.27, -1.06, 0.30)
H17: force (-0.36, 2.52, -0.65); at (1.49, -3.24, -1.53)
H18: force (-1.88, 0.94, -1.76); at (0.69, -1.02, -2.75)
H19: force (-2.40, 0.31, 0.63); at (3.19, -1.58, -2.49)
H20: force (6.41, 0.36, 0.09); at (3.12, 0.85, -0.66)
H21: force (-2.63, -1.91, 0.27); at (1.98, 2.94, -0.86)
H22: force (-5.63, -0.31, 0.19); at (0.42, 1.71, -0.77)